# Computed effects of one substituent (gas phase, 298.15 K, ±2 kJ/mol)

## Bond dissociation enthalpy

substituent     molecule              product                          bond dissociation enthalpy (kJ/mol)
bromo           CN(C)CCCCCBr          [CH2]CCN(C)C + [CH2]CBr          365.2
aminomethyl     CN(C)CCCCCCN          [CH2]CCN(C)C + [CH2]CCN          369.5
isopropyl       CC(C)CCCCCN(C)C       [CH2]CC(C)C + [CH2]CCN(C)C       370.5
methylsulfonyl  CN(C)CCCCCS(C)(=O)=O  [CH2]CCN(C)C + [CH2]CS(C)(=O)=O  371.8
benzyl          CN(C)CCCCCCc1ccccc1   [CH2]CCN(C)C + [CH2]CCc1ccccc1   372.1
phenyl          CN(C)CCCCCc1ccccc1    [CH2]CCN(C)C + [CH2]Cc1ccccc1    374.4
carboxy         CN(C)CCCCCC(=O)O      [CH2]CCN(C)C + [CH2]CC(=O)O      375.3
methoxy         COCCCCCN(C)C          [CH2]COC + [CH2]CCN(C)C          375.3
acetamido       CC(=O)NCCCCCN(C)C     [CH2]CNC(C)=O + [CH2]CCN(C)C     375.4
ethynyl         C#CCCCCCN(C)C         C#CC[CH2] + [CH2]CCN(C)C         376.5
fluoro          CN(C)CCCCCF           [CH2]CCN(C)C + [CH2]CF           377.2
carbamoyl       CN(C)CCCCCC(N)=O      [CH2]CCN(C)C + [CH2]CC(N)=O      383.8

substituent      molecule         product                  bond dissociation enthalpy (kJ/mol)
vinyl            C=CCC(N)CS       [CH2]C=C + N[CH]CS       284.1
methylthio       CSCC(N)CS        [CH2]SC + N[CH]CS        313.5
amino            NCC(N)CS         [CH2]N + N[CH]CS         315.0
acetamido        CC(=O)NCC(N)CS   [CH2]NC(C)=O + N[CH]CS   324.8
cyclopropyl      NC(CS)CC1CC1     N[CH]CS + [CH2]C1CC1     331.1
methoxy          COCC(N)CS        [CH2]OC + N[CH]CS        331.2
tert-butyl       CC(C)(C)CC(N)CS  [CH2]C(C)(C)C + N[CH]CS  331.6
methyl           CCC(N)CS         [CH2]C + N[CH]CS         337.7
isopropyl        CC(C)CC(N)CS     [CH2]C(C)C + N[CH]CS     339.3
fluoro           NC(CF)CS         N[CH]CS + [CH2]F         351.3
hydroxymethyl    NC(CS)CCO        N[CH]CS + [CH2]CO        351.9
trifluoromethyl  NC(CS)CC(F)(F)F  N[CH]CS + [CH2]C(F)(F)F  352.9

## Proton affinity

substituent                molecule                      product                           proton affinity (kJ/mol)
nitro                      CCCC(=O)NC[N+](=O)[O-]        CCCC(=[OH+])NC[N+](=O)[O-]        843.8
trifluoromethyl            CCCC(=O)NCC(F)(F)F            CCCC(=[OH+])NCC(F)(F)F            868.7
bromo                      CCCC(=O)NCBr                  CCCC(=[OH+])NCBr                  872.8
4-(trifluoromethyl)phenyl  CCCC(=O)NCc1ccc(C(F)(F)F)cc1  CCCC(=[OH+])NCc1ccc(C(F)(F)F)cc1  893.1
ethynyl                    C#CCNC(=O)CCC                 C#CCNC(=[OH+])CCC                 894.1
formyl                     CCCC(=O)NCC=O                 CCCC(=[OH+])NCC=O                 894.8
methoxycarbonyl            CCCC(=O)NCC(=O)OC             CCCC(=[OH+])NCC(=O)OC             908.3
acetyl                     CCCC(=O)NCC(C)=O              CCCC(=[OH+])NCC(C)=O              908.5
ethyl                      CCCNC(=O)CCC                  CCCNC(=[OH+])CCC                  912.1
cyclopropyl                CCCC(=O)NCC1CC1               CCCC(=[OH+])NCC1CC1               916.2
carbamoyl                  CCCC(=O)NCC(N)=O              CCCC(=[OH+])NCC(N)=O              923.1
acetamido                  CCCC(=O)NCNC(C)=O             CCCC(=[OH+])NCNC(C)=O             940.5